Calculated effects of one substituent (isolated molecules, 298.15 K, machine-learned potential, ±2 kJ/mol)

Bond dissociation enthalpy:

substituent,molecule,product,bond dissociation enthalpy (kJ/mol)
ethynyl,C#CCNC(=O)COC,C#C[CH2] + COCC([NH])=O,359
cyano,COCC(=O)NCC#N,COCC([NH])=O + [CH2]C#N,371
chloro,COCC(=O)NCCl,COCC([NH])=O + [CH2]Cl,411
methoxy,COCNC(=O)COC,[CH2]OC + COCC([NH])=O,417
aminomethyl,COCC(=O)NCCN,COCC([NH])=O + [CH2]CN,421

substituent,molecule,product,bond dissociation enthalpy (kJ/mol)
cyclopropyl,N=CCC1CC1,N=C[CH]C1CC1 + [H],357
carbamoyl,N=CCC(N)=O,N=C[CH]C(N)=O + [H],363
carboxy,N=CCC(=O)O,N=C[CH]C(=O)O + [H],365
methoxymethyl,COCCC=N,COC[CH]C=N + [H],376
cyanomethyl,N#CCCC=N,N#CC[CH]C=N + [H],378

Deprotonation enthalpy:

substituent,molecule,product,deprotonation enthalpy (kJ/mol)
acetyl,CC(=O)CC#CCC(N)=O,CC(=O)[CH-]C#CCC(N)=O,1420
methylsulfonyl,CS(=O)(=O)CC#CCC(N)=O,CS(=O)(=O)[CH-]C#CCC(N)=O,1432
cyano,N#CCC#CCC(N)=O,N#C[CH-]C#CCC(N)=O,1433
methoxycarbonyl,COC(=O)CC#CCC(N)=O,COC(=O)[CH-]C#CCC(N)=O,1441
carbamoyl,NC(=O)CC#CCC(N)=O,NC(=O)[CH-]C#CCC(N)=O,1452